**Calculated geometry and vibrations (gas phase, Å, at the energy minimum)**

CS(=O)(=O)c1cccc(OCC(N)=O)c1, C9H11NO4S:

26
C9H11NO4S
C 0.691 -3.775 -1.450
S 0.108 -3.289 0.145
O -1.312 -3.474 0.166
O 0.944 -3.915 1.125
C 0.434 -1.552 0.183
C 1.657 -1.097 0.671
C 1.891 0.269 0.684
C 0.931 1.168 0.222
C -0.283 0.687 -0.262
O -1.298 1.477 -0.724
C -1.049 2.869 -0.797
C -1.093 3.581 0.548
N -1.803 2.946 1.506
O -0.554 4.659 0.692
C -0.539 -0.682 -0.281
H 0.514 -4.846 -1.517
H 0.124 -3.246 -2.211
H 1.752 -3.557 -1.522
H 2.382 -1.803 1.049
H 2.826 0.651 1.069
H 1.139 2.227 0.265
H -1.843 3.278 -1.418
H -0.092 3.087 -1.269
H -1.858 3.359 2.418
H -2.178 2.031 1.342
H -1.492 -1.051 -0.634

Harmonic vibrations (cm^-1): 28, 31, 50, 74, 111, 135, 198, 213, 256, 269, 286, 303, 307, 322, 374, 439, 446, 494, 504, 527, 541, 565, 603, 612, 674, 693, 700, 776, 805, 874, 880, 910, 920, 975, 978, 998, 1011, 1039, 1091, 1100, 1110, 1122, 1187, 1195, 1252, 1281, 1321, 1344, 1352, 1375, 1380, 1402, 1459, 1463, 1473, 1493, 1514, 1617, 1631, 1647, 1777, 3060, 3079, 3137, 3166, 3176, 3196, 3210, 3212, 3220, 3606, 3745
Zero-point energy: 124.8 kcal/mol
Entropy at 298.15 K (vibrations below 60 cm^-1 counted as 60): 506.3 J/(mol K)
Rotational constants (GHz): 1.428, 0.248, 0.236

CS(=O)(=O)c1cccc(OCC2CC2)c1, C11H14O3S:

29
C11H14O3S
C -1.395 -3.723 1.355
S -0.383 -3.469 -0.072
O -1.242 -3.046 -1.140
O 0.455 -4.622 -0.221
C 0.633 -2.100 0.386
C 1.839 -2.333 1.026
C 2.614 -1.232 1.390
C 2.183 0.054 1.114
C 0.964 0.270 0.461
O 0.643 1.563 0.221
C -0.601 1.812 -0.429
C -0.752 3.286 -0.597
C -1.611 3.775 -1.729
C -0.119 3.944 -1.787
C 0.176 -0.815 0.092
H -2.053 -4.554 1.108
H -0.761 -3.974 2.200
H -1.972 -2.823 1.545
H 2.167 -3.345 1.210
H 3.563 -1.381 1.884
H 2.777 0.915 1.386
H -0.612 1.321 -1.407
H -1.414 1.398 0.175
H -0.782 3.853 0.322
H -2.058 3.033 -2.374
H -2.217 4.651 -1.557
H 0.432 3.309 -2.465
H 0.285 4.936 -1.661
H -0.758 -0.702 -0.436

Harmonic vibrations (cm^-1): 27, 48, 50, 80, 111, 130, 164, 211, 240, 245, 263, 313, 315, 324, 399, 428, 441, 496, 506, 540, 597, 603, 697, 698, 778, 782, 810, 828, 853, 884, 907, 923, 942, 967, 974, 980, 998, 1009, 1050, 1056, 1068, 1083, 1096, 1124, 1136, 1177, 1187, 1202, 1207, 1227, 1284, 1299, 1309, 1350, 1356, 1377, 1381, 1454, 1459, 1462, 1464, 1477, 1513, 1520, 1526, 1627, 1646, 3006, 3054, 3060, 3147, 3152, 3165, 3176, 3180, 3194, 3208, 3218, 3228, 3235, 3247
Zero-point energy: 147.2 kcal/mol
Entropy at 298.15 K (vibrations below 60 cm^-1 counted as 60): 507.7 J/(mol K)
Rotational constants (GHz): 1.006, 0.265, 0.224